# Isomers (calculated, isolated molecules, 298.15 K)

## C17H11F3N2O (±1.4 kJ/mol)

isomer: enthalpy above the lowest of these (kJ/mol)
FC(F)(F)Oc1ccccc1/N=C/c1nccc2ccccc12: 0.0
FC(F)(F)Oc1ccccc1/N=C\c1nccc2ccccc12: 19.0

## C8H8F2N6O2S (±3 kJ/mol)

N#C[C@H](O)[C@@](C#N)(Oc1nsc(C(F)F)n1)C(N)N: 0.0
CS(=O)(=O)c1nc[nH]c1/N=C(\c1cnn[nH]1)C(F)F: 71.8